**Computed isomers (gas phase, 298.15 K)**

C9H11N3O3S (±1.1 kJ/mol)

isomer	ΔH relative to the lowest isomer listed (kJ/mol)
CC(=O)[C@H]1CC[C@@H](C(=O)c2nnno2)CS1	0
CC(=O)[C@H]1CC[C@H](C(=O)c2nnno2)CS1	6

C8H9F3O2 (±2 kJ/mol)

isomer	ΔH relative to the lowest isomer listed (kJ/mol)
O=C(O)CC1=CCC[C@H]1C(F)(F)F	0
CC(=O)[C@H]1C[C@@H]1/C=C\OC(F)(F)F	174
C=C/C=C/[C@H](OC=C)OC(F)(F)F	238
C=CCCC(=O)C(=O)CC(F)(F)F	129
C=C[C@H](O/C=C/C(F)(F)F)[C@@H]1CO1	316